**Reaction thermochemistry, computed (isolated molecules, 298.15 K, ±0.5 kcal/mol)**

reaction: reaction enthalpy (kcal/mol)
CC(C)(F)CN + hydrogen bromide, Br = CC(C)(F)CBr + ammonia, N: -4.1
CC(F)(CCl)CBr + hydrogen chloride, Cl = CC(C)(F)CBr + chlorine, ClCl: 26.2
CC(C)F + bromoethane, CCBr = CC(C)(F)CBr + methane, C: -5.9
CC(C)(F)C(Cl)Br + hydrogen chloride, Cl = CC(C)(F)CBr + chlorine, ClCl: 24.6